Computed isomers (isolated molecules, 298.15 K, from a machine-learned potential, ±0.5 kcal/mol)

C16H19NO

{"isomer": "C=C[C@@H]1CC[C@H](C#Cc2cnccc2CCO)C1", "enthalpy_above_the_lowest_of_these_kcal_per_mol": 0.5}
{"isomer": "C=C[C@@H]1CC[C@@H](C#Cc2cnccc2CCO)C1", "enthalpy_above_the_lowest_of_these_kcal_per_mol": 0.0}

C7H12F3NO

{"isomer": "CN(C)[C@@]1(C(F)(F)F)CCCO1", "enthalpy_above_the_lowest_of_these_kcal_per_mol": 19.7}
{"isomer": "FC(F)(F)O[C@@H]1CCCNCC1", "enthalpy_above_the_lowest_of_these_kcal_per_mol": 9.3}
{"isomer": "NC[C@@H]1CCC[C@@H]1OC(F)(F)F", "enthalpy_above_the_lowest_of_these_kcal_per_mol": 2.5}
{"isomer": "FC(F)(F)O[C@@H]1CCCCCN1", "enthalpy_above_the_lowest_of_these_kcal_per_mol": 2.3}
{"isomer": "C[C@@H]1C[C@H](OC(F)(F)F)CCN1", "enthalpy_above_the_lowest_of_these_kcal_per_mol": 0.0}

C7H9NOS2

{"isomer": "CSc1ncccc1[S@@](C)=O", "enthalpy_above_the_lowest_of_these_kcal_per_mol": 29.5}
{"isomer": "NCC(=S)OCc1cccs1", "enthalpy_above_the_lowest_of_these_kcal_per_mol": 27.7}
{"isomer": "NCOC(=S)Cc1cccs1", "enthalpy_above_the_lowest_of_these_kcal_per_mol": 20.5}
{"isomer": "O=CN(CS)Cc1cccs1", "enthalpy_above_the_lowest_of_these_kcal_per_mol": 13.0}
{"isomer": "NC(=O)CSCc1cccs1", "enthalpy_above_the_lowest_of_these_kcal_per_mol": 0.0}